Tautomeric equilibria (calculated, isolated molecules, 298.15 K, ±0.5 kcal/mol)

| tautomer A | tautomer B | ΔH (A to B) (kcal/mol) | ΔG (A to B) (kcal/mol) |
| --- | --- | --- | --- |
| C#CC1COC(=O)C1C1CO1 | C#CC1COC(O)=C1C1CO1 | 19.9 | 19.7 |
| C#CC1COC(=O)C1C=C | C#CC1COC(O)=C1C=C | 18.1 | 17.7 |
| C#CC1COC(=O)C1CC(C)=O | C#CC1COC(=O)C1CC(=C)O | 11.0 | 12.2 |
| C#CC1COC(=O)C1CC(C)=O | C#CC1COC(O)=C1CC(=C)O | 35.7 | 36.3 |
| C#CC1COC(=O)C1CC(C)=O | C#CC1COC(O)=C1C=C(C)O | 30.2 | 30.4 |
| C#CC1COC(=O)C1CC(C)=O | C#CC1COC(O)=C1CC(C)=O | 21.8 | 22.3 |
| C#CC1COC(=O)C1S(C)(=O)=O | C#CC1COC(O)=C1S(C)(=O)=O | 13.7 | 13.9 |
| C#CCC1C(=O)OCC1P(C)C | C#CCC1=C(O)OCC1P(C)C | 23.7 | 23.0 |
| C#CCC1COC(=O)C1CCl | C#CCC1COC(O)=C1CCl | 21.6 | 20.8 |
| C#CCC1COC(=O)C1NC(C)=O | C#CCC1COC(O)=C1N=C(C)O | 34.8 | 35.1 |
| C#CCC1COC(=O)C1NC(C)=O | C#CCC1COC(=O)C1NC(=C)O | 25.3 | 26.5 |
| C#CCC1COC(=O)C1NC(C)=O | C#CCC1COC(O)=C1NC(=C)O | 47.1 | 48.0 |
| C#CCC1COC(=O)C1NC(C)=O | C#CCC1COC(=O)C1N=C(C)O | 11.4 | 12.5 |
| C#CCC1COC(=O)C1OC(C)=O | C#CCC1COC(O)=C1OC(=C)O | 51.7 | 53.0 |
| C#CCC1COC(=O)C1OC(C)=O | C#CCC1COC(=O)C1OC(=C)O | 23.8 | 25.4 |
| C#CCC1COC(=O)C1OC(C)=O | C#CCC1COC(O)=C1OC(C)=O | 23.5 | 23.7 |